**Calculated geometry (gas phase, Å, at the energy minimum)**

C=CC[C@H]1C[C@H]2O[C@@H](C(F)(F)F)[C@H](NC)C[C@H]2[C@@H]1Cl, C13H19ClF3NO:

Rotational constants (GHz): 0.514, 0.194, 0.163

38
C13H19ClF3NO
H -0.5231 -1.8518 -3.2820
C 0.3049 -0.8473 0.5717
H -1.5187 0.6100 3.1080
F -3.2511 1.4201 1.3044
C 0.8554 -1.3533 -1.7153
C -0.7056 0.5592 2.3723
C 0.0475 -1.8634 -0.5314
H -0.6588 -1.5961 2.3633
N 0.5952 0.7141 3.0174
F -2.4637 3.2696 0.5329
C -0.8992 1.6943 1.3383
H -1.0125 -1.8938 -0.7896
H 0.4176 2.7135 3.6251
C 0.9448 -0.8675 -5.2215
C 0.5285 -2.0285 -3.0402
C -2.2739 2.3210 1.4459
H 1.2537 0.7542 -2.1971
H -0.1779 1.5649 4.8234
C 0.5928 1.7313 4.0616
O -0.7793 1.2605 0.0046
H 1.2574 1.0735 0.1797
H 0.8524 -0.1735 3.4306
C -0.7693 -0.7789 1.6486
H 1.9150 -1.5035 -1.4830
H 0.6626 -3.1071 -2.9244
F -2.4232 2.8878 2.6528
H 1.6169 -0.5223 -5.9935
C 0.4057 0.4940 -0.1858
C 1.3923 -1.5289 -4.1554
H -0.1731 2.4892 1.5409
C 0.5254 0.1429 -1.6704
H -0.4487 0.3146 -2.1340
H -1.7546 -0.8780 1.1916
H 1.5672 1.7532 4.5437
Cl 0.4734 -3.5274 -0.0404
H 2.4570 -1.7177 -4.0593
H 1.2763 -1.0687 1.0162
H -0.1096 -0.6604 -5.3501

C=CC[C@H]1CCS[C@H]1O/C=N/O, C8H13NO2S:

Rotational constants (GHz): 0.879, 0.727, 0.441

25
C8H13NO2S
H 2.9020 -3.5426 1.5598
S 0.0927 -0.0095 2.4669
C -1.3840 1.0657 2.3772
H 0.1114 -3.2232 -0.1768
C -0.6457 1.0936 -1.3959
H -1.2497 1.9574 -1.6856
N 1.6085 -2.3402 0.9646
C 0.3383 -0.0318 0.6737
H -2.1694 0.6391 2.9957
H 2.0790 0.2024 -3.3825
H 0.5524 -0.7764 -3.0218
H -2.3604 2.0356 0.6988
O -0.1803 -1.2267 0.0748
C 0.5346 -2.3392 0.2837
O 2.1368 -3.6492 0.9922
C -0.4628 1.1397 0.1202
H 1.4023 0.0266 0.4592
C -1.7688 1.1434 0.9058
H -2.3577 0.2696 0.6226
H -1.1238 2.0482 2.7675
C 0.6598 1.1260 -2.1278
H 1.2623 2.0209 -2.0038
C 1.1233 0.1327 -2.8843
H 0.1016 2.0402 0.3843
H -1.2026 0.1974 -1.6686

C=CC[C@H]1CCS[C@H]1O/C=N\O, C8H13NO2S:

Rotational constants (GHz): 0.926, 0.693, 0.478

25
C8H13NO2S
H -0.2836 3.0677 0.7999
H -1.8110 -1.8146 2.7300
H -0.9547 0.8228 -1.2008
S 0.4429 -1.8524 1.9056
H 1.0404 2.0555 -1.7690
H -2.1153 1.6299 -0.1482
H 1.5281 3.5216 -0.7471
O 1.6623 -0.8645 -2.8989
H -1.6168 -3.0365 1.4641
H -1.0133 0.6542 1.8469
H -1.7140 -1.3986 -0.2846
H 1.2801 0.2889 1.2307
O 0.8255 -0.6953 -0.5204
C 2.0676 -1.1448 -0.7487
C -0.1396 2.4287 -0.0660
C -1.3733 -2.0185 1.7549
H 2.1636 -1.0256 -3.7005
C -0.8781 0.2090 0.8564
N 2.5730 -1.2745 -1.9092
H -2.8541 -0.7022 0.8723
C 0.5223 -0.3904 0.8424
C -1.0838 1.2762 -0.2187
C 0.8634 2.6842 -0.9055
C -1.8133 -0.9882 0.7209
H 2.6817 -1.4327 0.0937

C=CC[C@H]1CCS[C@@H]1O/C=N\O, C8H13NO2S:

Rotational constants (GHz): 1.124, 0.510, 0.441

25
C8H13NO2S
O -0.1129 1.3147 1.2369
H 1.1025 -2.4635 -0.8424
H -2.2975 -2.2486 -1.7143
H 2.6875 -0.5716 -0.7785
H 1.4197 0.2235 -2.6692
H -0.7480 -2.9434 0.8333
C -1.0093 2.2852 1.4759
C 0.2435 -1.7920 -0.7655
H -1.4091 0.0745 0.2112
C -0.4057 0.4880 0.1073
H -0.0192 -1.4803 -1.7784
N -0.9225 3.1207 2.4309
H 0.1718 3.5924 3.8493
H -1.8669 2.3718 0.8226
C 0.6780 -0.5779 0.0603
C 1.8900 0.1324 -0.5393
H 0.8839 -0.8912 1.0857
O 0.2393 2.9005 3.1885
H -2.9070 -3.1945 -0.2469
H 2.2716 0.8522 0.1833
H 2.0158 1.7487 -2.0023
C 1.4166 0.8675 -1.7922
C -2.1023 -2.6625 -0.7332
S -0.3090 1.3756 -1.4692
C -0.9106 -2.5222 -0.1539

C=CC[C@H]1SC[C@H](C(=O)O)[C@H]1C(=O)Oc1cc[nH]c1, C13H15NO4S:

Rotational constants (GHz): 0.434, 0.248, 0.175

34
C13H15NO4S
C -4.6090 -1.5043 -0.1560
H -5.4915 -2.0974 -0.3096
O 0.6937 1.5501 3.3648
C 1.8973 -0.9675 -2.6729
N -4.6254 -0.1496 -0.3204
C 3.1960 0.8273 1.3566
H 2.9715 -0.8307 -2.7295
C -2.5801 -0.6780 0.2653
H -5.4253 0.3888 -0.5898
C -0.5077 0.4010 0.6423
H 1.6784 2.0038 0.3715
O 1.7606 3.3106 2.4778
O -1.2429 -0.7234 0.6114
C -3.3394 -1.8717 0.2121
H 3.9187 1.6203 1.1858
H 1.8460 -2.3005 -4.3034
O -0.9269 1.5060 0.4198
H 0.1085 -0.3841 -1.6990
H 1.3773 0.8441 -1.6714
H 0.9408 -0.5518 1.8552
H -3.1909 1.4349 -0.1333
C 1.2900 -1.7768 -3.5396
H -2.9868 -2.8647 0.4241
C 1.1846 -0.2282 -1.5844
H 1.4671 3.6909 3.3155
C 0.9289 0.0693 0.9583
H 3.3577 0.4009 2.3461
C 1.7551 1.3171 1.2135
C 1.3190 2.0394 2.4612
H 0.2191 -1.9317 -3.5070
C -3.3870 0.3849 -0.0670
H 1.3932 -1.7643 -0.0995
S 3.4029 -0.4640 0.0920
C 1.6066 -0.7007 -0.1902

C=CC[C@H]1SC[C@H](C(=O)O)[C@@H]1C(=O)Oc1cc[nH]c1, C13H15NO4S:

Rotational constants (GHz): 0.592, 0.212, 0.170

34
C13H15NO4S
C -2.7187 0.8483 0.1988
H -5.1076 3.3832 0.3520
C 1.4728 -2.0202 -2.7822
H 0.6976 1.5848 3.5157
H -4.8735 1.9586 1.5069
H 3.9803 -4.1081 -2.7091
O 1.7685 1.5673 -0.0651
C 0.0979 -0.5846 -0.5802
C 2.8180 -2.9512 -1.2033
C 1.7529 1.2367 1.0909
C 3.2004 -3.4224 -2.4341
H 0.7456 -1.4744 -3.3466
H 2.4453 -3.0195 -4.3588
C -4.5601 2.4909 0.6185
C 1.7327 -2.0716 -1.4333
H -0.9823 -0.8134 1.2061
C -0.3832 -0.0230 0.7403
H -3.2380 2.6227 -0.9953
H -0.8541 1.8273 -0.2430
C -3.5354 2.0611 -0.1156
H -0.5038 0.2820 3.4980
H 1.2534 -0.5611 2.0766
N 2.3864 -2.8577 -3.3724
C -1.2760 1.2065 0.5461
H 3.2992 2.1984 1.4924
H -2.6902 0.1900 -0.6731
O 1.1294 -1.4266 -0.3709
O 2.6867 1.6309 1.9773
H -3.1649 0.3021 1.0328
H 3.2528 -3.1967 -0.2512
C 0.0155 1.0191 2.8876
S -1.1740 2.1561 2.1146
O -0.4004 -0.3639 -1.6492
C 0.7267 0.3284 1.7288